**Computed isomers (isolated molecules, 298.15 K, machine-learned potential, ±0.2 kcal/mol)**

**C12H16N3O2P**

isomer                                  relative enthalpy (kcal/mol)
C[P@@](COC[C@@H](O)c1ccccc1)c1nc[nH]n1  0.8
C[P@@](COC[C@H](O)c1ccccc1)c1nc[nH]n1   0.0

**C10H17NO**

isomer                                       relative enthalpy (kcal/mol)
CO[C@@H]1CCN[C@@H]2[C@@H]3CC[C@@H]3[C@H]21   3.3
CO[C@@H]1CCN[C@@H]2[C@@H]3CC[C@@H]3[C@@H]21  0.0

**C7H10O4**

isomer                           relative enthalpy (kcal/mol)
O=C(/C=C\[C@@H](O)[C@H]1CO1)CO   1.6
O=C(/C=C\[C@@H](O)[C@@H]1CO1)CO  1.0
O=C(/C=C/[C@@H](O)[C@H]1CO1)CO   0.8
O=C(/C=C/[C@@H](O)[C@@H]1CO1)CO  0.0